## Computed conformers (gas phase, atoms numbered as in the SMILES, hydrogens last, ±0.004 eV)

### O=[N+]([O-])COC(=S)CCF

conformer	shape	ΔE (eV)
1	O1-N2-C4-O5 -4°; N2-C4-O5-C6 -79°; C4-O5-C6-S7 -5°; O5-C6-C8-C9 -82°; C6-C8-C9-F10 178°	0.000
2	O1-N2-C4-O5 178°; N2-C4-O5-C6 -79°; C4-O5-C6-S7 -2°; O5-C6-C8-C9 51°; C6-C8-C9-F10 60°	0.006
3	O1-N2-C4-O5 5°; N2-C4-O5-C6 79°; C4-O5-C6-S7 2°; O5-C6-C8-C9 -77°; C6-C8-C9-F10 179°	0.039
4	O1-N2-C4-O5 -179°; N2-C4-O5-C6 -78°; C4-O5-C6-S7 -4°; O5-C6-C8-C9 -79°; C6-C8-C9-F10 73°	0.046

### O=[N+]([O-])COC(=S)CF

conformer	shape	ΔE (eV)
1	O1-N2-C4-O5 -180°; N2-C4-O5-C6 79°; C4-O5-C6-S7 6°; O5-C6-C8-F9 -174°	0.000
2	O1-N2-C4-O5 177°; N2-C4-O5-C6 -78°; C4-O5-C6-S7 0°; O5-C6-C8-F9 33°	0.011
3	O1-N2-C4-O5 -87°; N2-C4-O5-C6 180°; C4-O5-C6-S7 -1°; O5-C6-C8-F9 -22°	0.187

### O=[N+]([O-])COC(=S)CO

conformer	shape	ΔE (eV)
1	O1-N2-C4-O5 -178°; N2-C4-O5-C6 78°; C4-O5-C6-S7 5°; O5-C6-C8-O9 -172°; C6-C8-O9-H14 -17°	0.000
2	O1-N2-C4-O5 -3°; N2-C4-O5-C6 -80°; C4-O5-C6-S7 -2°; O5-C6-C8-O9 35°; C6-C8-O9-H14 -60°	0.095
3	O1-N2-C4-O5 -84°; N2-C4-O5-C6 -180°; C4-O5-C6-S7 -1°; O5-C6-C8-O9 178°; C6-C8-O9-H14 4°	0.164

### O=[N+]([O-])COC(=S)COc1ccccc1

conformer	shape	ΔE (eV)
1	O1-N2-C4-O5 4°; N2-C4-O5-C6 79°; C4-O5-C6-S7 -1°; O5-C6-C8-O9 -28°; C6-C8-O9-C10 -68°	0.000
2	O1-N2-C4-O5 -2°; N2-C4-O5-C6 -79°; C4-O5-C6-S7 0°; O5-C6-C8-O9 -13°; C6-C8-O9-C10 -77°	0.014
3	O1-N2-C4-O5 -180°; N2-C4-O5-C6 -78°; C4-O5-C6-S7 -3°; O5-C6-C8-O9 14°; C6-C8-O9-C10 -87°	0.017
4	O1-N2-C4-O5 176°; N2-C4-O5-C6 -79°; C4-O5-C6-S7 0°; O5-C6-C8-O9 48°; C6-C8-O9-C10 -177°	0.066
5	O1-N2-C4-O5 -4°; N2-C4-O5-C6 -178°; C4-O5-C6-S7 -3°; O5-C6-C8-O9 -25°; C6-C8-O9-C10 -69°	0.128

### O=[N+]([O-])c1ccc(CC(=S)OCB(O)O)cc1

conformer	shape	ΔE (eV)
1	O1-N2-C4-C5 2°; C6-C7-C8-C9 -86°; C7-C8-C9-S10 -96°; C8-C9-O11-C12 -171°; C9-O11-C12-B13 72°	0.000
2	O1-N2-C4-C5 1°; C6-C7-C8-C9 -110°; C7-C8-C9-S10 -112°; C8-C9-O11-C12 -178°; C9-O11-C12-B13 172°	0.037
3	O1-N2-C4-C5 0°; C6-C7-C8-C9 -83°; C7-C8-C9-S10 -92°; C8-C9-O11-C12 -174°; C9-O11-C12-B13 63°	0.064
4	O1-N2-C4-C5 0°; C6-C7-C8-C9 -91°; C7-C8-C9-S10 -98°; C8-C9-O11-C12 -177°; C9-O11-C12-B13 -64°	0.164

### O=[N+]([O-])c1ccc(CC(=S)OCBr)cc1

conformer	shape	ΔE (eV)
1	O1-N2-C4-C5 0°; C6-C7-C8-C9 -94°; C7-C8-C9-S10 93°; C8-C9-O11-C12 172°; C9-O11-C12-Br13 -83°	0.000
2	O1-N2-C4-C5 -179°; C6-C7-C8-C9 -90°; C7-C8-C9-S10 -105°; C8-C9-O11-C12 -178°; C9-O11-C12-Br13 -85°	0.011
3	O1-N2-C4-C5 180°; C6-C7-C8-C9 -93°; C7-C8-C9-S10 100°; C8-C9-O11-C12 176°; C9-O11-C12-Br13 -179°	0.056